Geometry (calculated, gas phase, Å, at the energy minimum)

CC(=O)c1ncnc(SCO)n1, C6H7N3O2S:

19
C6H7N3O2S
S -0.510 -2.945 -1.047
C 0.416 1.879 0.217
H -1.488 -1.017 3.095
H 1.168 2.558 2.093
N -1.070 -1.883 1.281
C 0.442 -2.160 -2.403
N -0.590 0.372 1.855
H 0.575 -2.964 -3.122
N -0.029 -0.446 -0.294
O -0.196 -1.104 -3.032
H 1.406 -1.877 -1.983
C -1.066 -0.854 2.112
C 0.525 2.917 1.291
H -0.454 3.093 1.735
H -0.127 -0.354 -2.427
H 0.921 3.831 0.862
C -0.525 -1.628 0.080
O 0.697 2.075 -0.942
C -0.096 0.508 0.629

Rotational constants (GHz): 1.315, 0.631, 0.436

C[C@@H]1c2c(cccc2[Si](C)(C)CO[C@@H](C#N)P(C)C)C[C@H]1C(F)F, C18H26F2NOPSi:

50
C18H26F2NOPSi
H 0.877 1.217 2.600
H 0.992 -1.139 -3.376
C 0.937 -2.097 1.987
H -3.231 1.225 1.102
C 1.034 -0.322 -1.373
H -1.549 4.183 -2.668
H 1.286 -1.150 5.926
C -1.063 3.257 -2.395
C 0.943 -1.669 5.032
H -3.934 -1.966 -1.593
H -2.859 2.406 -1.633
H -0.763 -2.081 -0.017
C 3.078 0.525 -0.176
C -3.690 0.609 0.329
H -0.961 -2.385 2.816
F 4.355 0.980 -0.322
H -4.331 -0.126 0.819
C -1.526 -1.473 0.483
H 0.885 3.887 -3.059
H 1.811 -2.046 4.490
F 2.389 1.514 0.465
C -1.804 2.236 -1.807
C 1.266 0.612 3.416
H -0.245 -1.807 -2.320
H 0.879 -0.682 -0.356
C 2.345 1.516 -2.376
H 2.595 1.311 -3.418
H 3.019 2.300 -2.032
C 0.897 1.898 -2.239
H 0.322 -2.505 5.352
P -0.055 -0.485 4.045
H 3.102 -0.345 0.480
O -0.947 -0.734 1.563
H 1.435 -2.314 -2.127
H 1.570 1.279 4.222
H -3.738 -0.620 -2.714
C 0.788 -1.466 -2.355
N 1.952 -2.465 1.568
H 3.120 -0.500 -1.992
C 2.468 0.238 -1.524
H 2.138 0.057 3.066
H -2.279 -2.168 0.880
C 0.300 3.092 -2.615
H -2.491 -1.855 -2.604
H -4.330 1.248 -0.282
Si -2.387 -0.258 -0.685
C 0.151 0.874 -1.658
C -0.318 -1.546 2.525
C -3.207 -1.275 -2.022
C -1.225 1.014 -1.424

Rotational constants (GHz): 0.243, 0.184, 0.134

CP(C)(=O)Cc1ccc([N+](=O)[O-])cc1, C9H12NO3P:

26
C9H12NO3P
H -1.248 -1.526 -1.310
H 2.763 -1.641 1.580
C 0.048 0.863 -1.279
C 1.089 -2.715 0.797
H 2.146 0.459 0.384
C -1.873 1.592 0.729
P -0.409 2.196 -0.125
H -0.640 -3.606 -0.087
C -0.988 3.520 -1.199
H -2.662 1.317 0.030
H -2.234 2.375 1.393
N 1.447 -3.946 1.510
C 1.894 -1.595 0.943
C -0.043 -2.712 -0.001
H -1.336 4.345 -0.580
O 0.697 2.585 0.771
H -1.796 3.188 -1.849
O 2.471 -3.938 2.177
H -0.772 0.686 -1.977
H 0.898 1.247 -1.848
C 0.421 -0.401 -0.559
O 0.699 -4.907 1.393
C 1.552 -0.436 0.262
H -1.598 0.725 1.327
C -0.370 -1.544 -0.677
H -0.153 3.869 -1.805

Rotational constants (GHz): 1.746, 0.271, 0.258

C[Si](C)(C)Cc1cccc2c(CN)n[nH]c12, C12H19N3Si:

35
C12H19N3Si
C 2.035 -0.293 0.524
C -0.254 -1.782 1.947
C -1.539 -0.232 -2.614
H -0.984 -1.236 1.348
C 2.573 -1.814 3.112
H 2.198 -2.113 4.091
H -4.407 1.034 -3.663
N -3.666 0.868 -2.995
C -0.779 0.736 -1.887
H -1.502 2.727 -2.329
C 1.101 0.549 -0.291
H 0.190 1.379 2.634
H 2.822 -2.721 2.560
N -1.126 -1.456 -2.341
H 2.958 0.260 0.716
H -3.015 -0.984 -3.901
H -4.087 0.409 -2.198
H 3.497 -1.254 3.267
C 0.153 2.714 -0.952
C -0.781 2.136 -1.784
Si 1.307 -0.787 2.198
H 0.187 3.790 -0.845
H 0.504 0.514 4.140
C -2.647 -0.005 -3.584
N -0.099 -1.323 -1.467
H -0.714 -2.010 2.910
H 2.326 -1.193 -0.026
H -2.255 0.502 -4.468
H 1.788 2.430 0.422
H 0.321 -2.149 -1.088
H 1.814 1.363 3.323
C 1.074 1.931 -0.222
C 0.145 -0.021 -1.149
C 0.918 0.762 3.162
H -0.054 -2.733 1.450

Rotational constants (GHz): 0.912, 0.279, 0.247

CCC(=N)Cc1ccccc1, C10H13N:

24
C10H13N
C 1.962 1.236 -1.619
H -3.240 -2.198 2.763
H 1.443 1.321 -2.578
H -0.556 1.092 2.205
H 0.890 -1.132 0.385
H -0.773 1.019 -1.470
H 3.936 1.377 -2.470
H -0.215 1.933 -0.091
H -1.909 -1.153 -1.171
C -0.298 0.919 -0.490
C 3.372 0.713 -1.818
H 1.982 2.251 -1.211
C -1.146 0.284 1.791
C 1.111 0.389 -0.710
C -2.655 -1.567 2.109
H -1.890 -0.347 3.701
C -1.145 0.072 0.413
H 3.891 0.633 -0.866
N 1.588 -0.674 -0.200
C -1.897 -0.527 2.635
C -2.658 -1.790 0.736
H -3.246 -2.595 0.319
C -1.906 -0.976 -0.103
H 3.356 -0.281 -2.259

Rotational constants (GHz): 3.143, 0.526, 0.514